# Calculated conformers (gas phase, atoms numbered as in the SMILES, hydrogens last, from a machine-learned potential, ±0.1 kcal/mol)

## O=C(COc1ccccc1)Cc1ccc(F)cc1

conformer: shape, ΔE (kcal/mol)
1: O1-C2-C3-O4 -154°; C2-C3-O4-C5 79°; C3-O4-C5-C6 -9°; O1-C2-C11-C12 87°; C2-C11-C12-C13 115°, 0.00
2: O1-C2-C3-O4 155°; C2-C3-O4-C5 -71°; C3-O4-C5-C6 1°; O1-C2-C11-C12 106°; C2-C11-C12-C13 104°, 0.43
3: O1-C2-C3-O4 153°; C2-C3-O4-C5 170°; C3-O4-C5-C6 4°; O1-C2-C11-C12 110°; C2-C11-C12-C13 101°, 0.92
4: O1-C2-C3-O4 155°; C2-C3-O4-C5 169°; C3-O4-C5-C6 7°; O1-C2-C11-C12 110°; C2-C11-C12-C13 104°, 0.93

## N[C@@H]1C[C@@H]2CCCCO[C@@H]2[C@@H]1C=O

1: H14-N1-C2-C3 -67°; C10-C11-C12-O13 -104°; hydrogen bond N1-H···O13 2.29 Å, 0.00
2: H14-N1-C2-C3 66°; C10-C11-C12-O13 -106°; hydrogen bond N1-H···O13 2.29 Å, 0.34
3: H14-N1-C2-C3 59°; C10-C11-C12-O13 105°; hydrogen bond N1-H···O9 2.20 Å, 0.80
4: H14-N1-C2-C3 173°; C10-C11-C12-O13 126°, 1.32
5: H14-N1-C2-C3 -172°; C10-C11-C12-O13 43°; hydrogen bond N1-H···O9 2.18 Å, 1.97

## N[C@@H]1C[C@@H]2CCCCO[C@H]2[C@@H]1C=O

1: H14-N1-C2-C3 -62°; C10-C11-C12-O13 -132°; hydrogen bond N1-H···O13 2.28 Å, 0.00
2: H14-N1-C2-C3 -59°; C10-C11-C12-O13 -140°; hydrogen bond N1-H···O13 2.27 Å, 1.62
3: H14-N1-C2-C3 -76°; C10-C11-C12-O13 -25°, 1.73
4: H14-N1-C2-C3 -72°; C10-C11-C12-O13 -28°, 2.24
5: H14-N1-C2-C3 172°; C10-C11-C12-O13 -133°, 2.37